Isomers (calculated, isolated molecules, 298.15 K):

C11H16FN2O5P (±1.3 kJ/mol)

| isomer | relative enthalpy (kJ/mol) |
| --- | --- |
| CC[P@@](C)c1nc(C=O)c(O[C@@H](F)NC(=O)COC)o1 | 0 |
| CC[P@@](C)c1nc(C=O)c(O[C@H](F)NC(=O)COC)o1 | 2 |

C10H20O (±2 kJ/mol)

| isomer | relative enthalpy (kJ/mol) |
| --- | --- |
| OCCCCC1CCCCC1 | 7 |
| CC[C@@H]1CCC[C@H](C(C)C)O1 | 0 |
| C[C@@H]1CC[C@H](OC(C)(C)C)C1 | 21 |
| C=C(C)C[C@@H](CO)C(C)(C)C | 70 |
| CCC[C@@H](CC=O)C(C)(C)C | 29 |

C13H17F (±1 kJ/mol)

| isomer | relative enthalpy (kJ/mol) |
| --- | --- |
| C[C@H]1CC[C@@H](c2ccc(F)cc2)CC1 | 7 |
| C[C@H]1CC[C@H](c2ccc(F)cc2)CC1 | 0 |

C11H18BrF3OS (±1.1 kJ/mol)

| isomer | relative enthalpy (kJ/mol) |
| --- | --- |
| CO[C@@H]1CS[C@H](C(C)(C)CBr)[C@@H](C(F)(F)F)C1 | 0 |
| CO[C@@H]1CS[C@@H](C(C)(C)CBr)[C@@H](C(F)(F)F)C1 | 4 |
| CO[C@@H]1CS[C@H](C(C)(C)CBr)[C@H](C(F)(F)F)C1 | 13 |
| CO[C@@H]1CS[C@@H](C(C)(C)CBr)[C@H](C(F)(F)F)C1 | 8 |

C14H18O (±1 kJ/mol)

| isomer | relative enthalpy (kJ/mol) |
| --- | --- |
| Cc1ccc([C@@H]2C=CCC[C@@H]2CO)cc1 | 3 |
| Cc1ccc([C@@H]2C=CCC[C@H]2CO)cc1 | 0 |

C11H14N2O4S2 (±3 kJ/mol)

| isomer | relative enthalpy (kJ/mol) |
| --- | --- |
| O=C[C@@H](O)COCCc1c(/C=N\O)ncc(S)c1S | 91 |
| O=C(O)c1ccc(NO)cc1[C@@H](O)N1C[C@@H](S)CS1 | 0 |

C8H7F3N2O3 (±1.1 kJ/mol)

| isomer | relative enthalpy (kJ/mol) |
| --- | --- |
| Cc1c(C(F)(F)C(=O)O)[nH]c(/C=N/O)c1F | 6 |
| Cc1c(C(F)(F)C(=O)O)[nH]c(/C=N\O)c1F | 0 |

C12H13ClO3 (±1.1 kJ/mol)

| isomer | relative enthalpy (kJ/mol) |
| --- | --- |
| COc1ccc(C(=O)/C=C\[C@@H](O)CCl)cc1 | 0 |
| COc1ccc(C(=O)/C=C/[C@@H](O)CCl)cc1 | 0 |